Computed positions (Å) and forces (meV/Å, ±9), a distorted molecule. Atoms in the order of the SMILES, hydrogens last

CS[C@H]1CC[C@H](OC(F)(F)F)C1:

Energy above the relaxed shape: 164 meV

atom x y z Fx Fy Fz
C1 1.664 0.380 3.113 1149 1053 1901
S2 0.848 1.720 2.229 31 22 48
C3 0.008 0.762 0.957 3 -20 17
C4 -0.885 1.650 0.093 -15 29 28
C5 -1.180 0.784 -1.141 2 -18 -33
C6 -0.026 -0.237 -1.225 -25 4 -20
O7 -0.513 -1.582 -0.967 6 20 16
C8 -0.860 -2.283 -2.045 -35 -12 -8
F9 0.177 -2.531 -2.856 3 -1 -5
F10 -1.359 -3.442 -1.651 2 12 -14
F11 -1.782 -1.663 -2.798 21 -12 15
C12 0.918 0.113 -0.083 13 -25 17
H13 2.223 0.866 4.053 -1260 -1105 -2119
H14 0.934 -0.342 3.471 15 15 92
H15 2.401 -0.117 2.486 57 39 68
H16 -0.598 -0.003 1.448 -3 -7 -5
H17 -0.326 2.544 -0.191 1 -5 5
H18 -1.786 1.972 0.611 13 -7 -7
H19 -2.113 0.237 -1.019 11 12 2
H20 -1.263 1.372 -2.053 5 -8 14
H21 0.475 -0.242 -2.190 -1 -8 6
H22 1.640 0.855 -0.426 2 13 -5
H23 1.457 -0.763 0.269 2 10 -11